Distorted molecules: computed positions (Å), relaxed positions (Å), forces (eV/Å, ±0.009) and work on the way back, half of force times distance (eV); atoms in the order of the SMILES, hydrogens last

**C=CCC[C@@H](C=C)CCO**

atom x y z x0 y0 z0 Fx Fy Fz work
C1 -4.024 0.119 1.151 -4.024 0.123 1.146 -1.619 0.372 -0.131 0.001
C2 -3.204 0.090 0.118 -3.173 0.090 0.122 1.967 -0.528 1.196 0.033
C3 -1.744 -0.332 0.237 -1.747 -0.352 0.215 -0.596 -1.003 -1.818 0.031
C4 -0.789 0.788 -0.159 -0.787 0.772 -0.179 -0.587 -0.145 -0.919 0.010
C5 0.669 0.401 -0.127 0.703 0.405 -0.135 1.644 0.403 -0.857 0.032
C6 1.160 0.059 1.228 1.157 0.079 1.257 0.508 1.047 1.149 0.026
C7 2.054 0.797 1.919 2.073 0.773 1.932 -0.209 -1.157 0.623 0.016
C8 1.048 -0.731 -1.105 1.036 -0.742 -1.094 -0.923 -0.382 0.601 0.011
C9 2.527 -0.860 -1.318 2.525 -0.878 -1.358 -0.523 -0.709 -3.510 0.077
O10 3.079 0.259 -2.016 3.074 0.272 -1.988 -0.118 0.244 -0.171 -0.001
H11 -5.067 0.459 1.014 -5.042 0.465 1.024 0.725 -0.226 0.206 0.009
H12 -3.739 -0.202 2.134 -3.720 -0.191 2.136 0.166 -0.113 0.280 0.001
H13 -3.495 0.444 -0.820 -3.512 0.419 -0.856 -0.571 0.410 -1.347 0.024
H14 -1.578 -1.229 -0.471 -1.594 -1.208 -0.447 -0.199 1.232 1.032 0.027
H15 -1.537 -0.670 1.230 -1.544 -0.689 1.232 0.032 -0.242 0.667 0.003
H16 -1.027 1.090 -1.203 -1.029 1.100 -1.194 0.052 -0.017 0.571 0.002
H17 -0.966 1.644 0.482 -0.958 1.627 0.477 0.031 0.213 0.107 -0.002
H18 1.280 1.271 -0.479 1.264 1.282 -0.468 -0.564 -0.401 0.306 0.004
H19 0.702 -0.772 1.732 0.707 -0.791 1.727 -0.129 -0.394 0.096 0.003
H20 2.560 1.632 1.481 2.553 1.637 1.492 0.066 0.375 -0.211 0.000
H21 2.353 0.526 2.956 2.364 0.497 2.935 -0.315 0.183 -0.952 0.006
H22 0.679 -1.698 -0.722 0.668 -1.691 -0.692 0.074 0.263 -0.067 0.000
H23 0.523 -0.570 -2.047 0.517 -0.582 -2.046 0.102 0.017 -0.225 -0.001
H24 3.045 -0.971 -0.433 3.064 -0.979 -0.417 1.108 0.045 1.913 0.026
H25 2.745 -1.778 -1.944 2.722 -1.772 -1.955 -0.335 0.706 0.738 0.002
H26 2.676 0.318 -2.899 2.697 0.337 -2.866 0.212 -0.194 0.721 0.012

Sum of the work: 0.353 eV. Energy above the relaxed shape: 0.353 eV

**O=C(O)[C@@H]1C[C@H]1/C=C/c1ccc(C(F)(F)F)cc1**

atom x y z x0 y0 z0 Fx Fy Fz work
O1 1.469 0.970 5.400 1.463 0.953 5.398 0.351 -1.451 1.751 0.010
C2 1.328 1.721 4.503 1.310 1.723 4.483 -0.775 0.914 -2.279 0.031
O3 1.855 2.944 4.454 1.880 2.945 4.456 0.943 0.740 0.913 0.013
C4 0.553 1.472 3.268 0.507 1.461 3.275 -1.271 -2.208 0.590 0.043
C5 -0.695 0.549 3.444 -0.692 0.555 3.429 0.697 0.852 -2.650 0.023
C6 0.532 0.000 2.734 0.519 0.030 2.749 -1.754 2.385 0.658 0.052
C7 0.575 -0.167 1.292 0.580 -0.179 1.288 0.968 -0.308 0.026 0.004
C8 -0.477 -0.322 0.510 -0.488 -0.330 0.495 -1.048 -0.164 -1.241 0.016
C9 -0.447 -0.489 -0.967 -0.459 -0.523 -0.958 -2.729 -1.177 0.688 0.039
C10 -1.639 -0.978 -1.626 -1.610 -0.986 -1.600 2.346 0.683 0.261 0.035
C11 -1.616 -1.201 -2.990 -1.633 -1.198 -2.972 -1.094 -0.417 0.522 0.013
C12 -0.455 -0.975 -3.715 -0.495 -0.939 -3.724 -1.303 0.609 -0.822 0.041
C13 -0.528 -1.187 -5.200 -0.487 -1.192 -5.201 2.664 0.808 0.585 0.052
F14 0.233 -0.259 -5.862 0.212 -0.260 -5.861 -0.734 -0.056 0.278 0.008
F15 0.050 -2.335 -5.499 0.073 -2.373 -5.499 0.226 -1.301 -0.406 0.027
F16 -1.719 -1.189 -5.695 -1.720 -1.205 -5.717 -1.434 0.204 -0.562 0.005
C17 0.655 -0.447 -3.103 0.660 -0.468 -3.105 0.048 -0.688 -0.382 0.008
C18 0.641 -0.281 -1.742 0.675 -0.258 -1.737 2.583 1.422 0.499 0.062
H19 2.381 3.032 5.277 2.382 3.025 5.276 -0.352 0.092 -0.549 0.000
H20 0.445 2.245 2.555 0.453 2.256 2.549 0.126 0.630 -0.503 0.005
H21 -0.895 0.191 4.400 -0.888 0.201 4.429 -0.179 -0.429 1.418 0.018
H22 -1.591 0.803 2.821 -1.555 0.808 2.834 1.076 -0.197 0.681 0.023
H23 1.131 -0.613 3.324 1.137 -0.626 3.347 0.955 -1.064 0.818 0.019
H24 1.581 -0.221 0.891 1.576 -0.219 0.862 -0.050 0.105 -0.219 0.003
H25 -1.477 -0.380 0.944 -1.474 -0.343 0.947 0.280 0.116 -0.019 0.003
H26 -2.488 -1.208 -1.044 -2.498 -1.184 -1.015 -0.898 -0.090 0.476 0.010
H27 -2.549 -1.562 -3.450 -2.532 -1.554 -3.455 0.759 0.186 0.006 0.007
H28 1.543 -0.246 -3.661 1.538 -0.252 -3.696 0.320 0.164 -0.277 0.004
H29 1.565 0.130 -1.284 1.569 0.134 -1.273 -0.721 -0.362 -0.260 -0.004

Sum of the work: 0.571 eV. Energy above the relaxed shape: 0.573 eV

**CC(=O)O[C@@H](CCCO)C1CC1**

atom x y z x0 y0 z0 Fx Fy Fz work
C1 -2.163 -2.298 0.225 -2.163 -2.298 0.225 -0.016 0.013 0.007 0.000
C2 -0.990 -1.492 0.695 -0.990 -1.492 0.695 0.066 -0.044 0.049 0.000
O3 -0.230 -1.813 1.572 -0.230 -1.813 1.572 -0.027 0.008 -0.033 0.000
O4 -0.876 -0.357 -0.027 -0.876 -0.357 -0.027 0.207 0.276 -0.270 0.000
C5 0.253 0.514 0.271 0.253 0.514 0.271 0.415 0.582 -0.027 0.000
C6 0.779 1.145 -1.040 0.729 1.075 -1.057 -3.539 -4.534 -1.287 0.258
C7 1.524 0.109 -1.934 1.524 0.109 -1.934 0.275 0.762 0.260 0.000
C8 0.826 -1.204 -2.261 0.826 -1.204 -2.261 -0.184 0.184 0.190 0.000
O9 -0.462 -1.023 -2.826 -0.462 -1.023 -2.826 -0.009 -0.012 -0.012 0.000
C10 -0.193 1.583 1.220 -0.193 1.583 1.220 -0.057 -0.084 0.113 0.000
C11 -0.240 1.296 2.693 -0.240 1.296 2.693 -0.036 0.041 0.007 0.000
C12 0.833 2.189 2.133 0.833 2.189 2.133 0.013 0.000 -0.006 0.000
H13 -1.970 -2.647 -0.789 -1.970 -2.647 -0.789 0.000 0.003 -0.003 0.000
H14 -2.306 -3.146 0.885 -2.306 -3.146 0.885 0.003 0.005 -0.004 0.000
H15 -3.057 -1.679 0.201 -3.057 -1.679 0.201 0.008 -0.005 -0.002 0.000
H16 1.025 -0.097 0.743 1.025 -0.097 0.743 -0.027 -0.010 -0.001 0.000
H17 1.357 1.941 -0.838 1.357 1.941 -0.838 2.022 2.765 0.716 0.000
H18 -0.139 1.454 -1.600 -0.139 1.454 -1.600 0.739 0.167 0.385 0.000
H19 2.473 -0.129 -1.444 2.473 -0.129 -1.444 0.051 -0.062 -0.064 0.000
H20 1.766 0.618 -2.869 1.766 0.618 -2.869 0.046 -0.067 -0.043 0.000
H21 1.406 -1.746 -3.005 1.406 -1.746 -3.005 0.033 0.037 0.006 0.000
H22 0.771 -1.838 -1.370 0.771 -1.838 -1.370 -0.002 -0.008 -0.008 0.000
H23 -1.015 -0.661 -2.128 -1.015 -0.661 -2.128 0.005 -0.003 0.007 0.000
H24 -0.949 2.249 0.822 -0.949 2.249 0.822 0.004 0.000 -0.001 0.000
H25 -1.028 1.756 3.269 -1.028 1.756 3.269 0.011 0.002 0.006 0.000
H26 0.046 0.305 3.006 0.046 0.305 3.006 0.005 -0.018 0.008 0.000
H27 1.837 1.793 2.086 1.837 1.793 2.086 -0.001 -0.004 0.004 0.000
H28 0.772 3.248 2.329 0.772 3.248 2.329 0.000 0.007 0.004 0.000

Sum of the work: 0.258 eV. Energy above the relaxed shape: 0.243 eV

**C=C(C)CSSCB(O)O**

atom x y z x0 y0 z0 Fx Fy Fz work
C1 -1.042 2.790 -0.854 -1.150 2.710 -0.849 -2.637 -1.970 -3.597 0.212
C2 -0.823 1.633 -1.655 -0.791 1.632 -1.549 3.149 2.842 6.143 0.375
C3 -1.449 1.222 -2.878 -1.422 1.263 -2.859 0.574 0.705 -1.437 0.009
C4 0.344 0.770 -1.034 0.270 0.706 -1.034 -4.438 -1.101 -0.783 0.199
S5 -0.576 -0.807 -0.324 -0.552 -0.767 -0.323 0.609 1.396 -0.428 0.035
S6 0.970 -2.080 -0.191 0.976 -2.102 -0.178 0.151 -0.655 -0.136 0.007
C7 1.746 -1.626 1.367 1.744 -1.645 1.402 0.302 -1.590 1.107 0.034
B8 0.800 -1.791 2.682 0.795 -1.848 2.652 -1.859 -3.362 -3.714 0.156
O9 -0.257 -2.768 2.616 -0.252 -2.715 2.650 2.660 4.665 6.900 0.248
O10 1.023 -1.134 3.770 1.084 -1.155 3.784 3.347 2.538 -1.916 0.062
H11 -1.939 3.406 -1.244 -1.922 3.378 -1.206 1.658 -0.535 1.050 0.042
H12 -0.639 2.955 0.141 -0.678 2.948 0.094 0.168 -0.040 -0.460 0.008
H13 -1.870 0.254 -2.797 -1.842 0.258 -2.816 -0.318 -0.985 -0.090 -0.006
H14 -2.193 1.931 -3.130 -2.212 1.961 -3.126 -1.096 0.587 -0.235 0.019
H15 -0.740 1.282 -3.719 -0.673 1.264 -3.654 -0.054 -0.448 0.263 0.011
H16 0.906 1.155 -0.236 0.868 1.183 -0.261 0.556 0.858 0.708 -0.007
H17 0.870 0.376 -1.834 0.918 0.352 -1.835 1.558 -0.825 -1.198 0.048
H18 2.634 -2.345 1.470 2.606 -2.314 1.492 -1.115 0.863 -0.111 0.028
H19 2.158 -0.658 1.252 2.143 -0.634 1.340 0.505 1.055 0.062 0.012
H20 -0.408 -3.150 1.856 -0.382 -3.107 1.781 -0.870 -2.817 -6.187 0.160
H21 0.561 -1.329 4.497 0.474 -1.365 4.495 -2.846 -1.183 4.059 0.141

Sum of the work: 1.791 eV. Energy above the relaxed shape: 1.790 eV